## Computed enthalpies of homolysis (isolated molecules, 298.15 K, some bonds left out, ±0.02 eV)

### NC(=O)NCF

| bond | radicals formed | enthalpy of homolysis (eV) |
| --- | --- | --- |
| C-N | N[C]=O + [NH]CF | 4.087 |
| C-N | [NH]C(N)=O + [CH2]F | 4.238 |
| C-N | amino radical, [NH2] + O=[C]NCF | 4.269 |
| C-H | NC(=O)N[CH]F + hydrogen atom, [H] | 4.290 |
| N-H | NC(=O)[N]CF + hydrogen atom, [H] | 4.591 |
| N-H | [NH]C(=O)NCF + hydrogen atom, [H] | 4.735 |
| C-F | [CH2]NC(N)=O + fluorine atom, [F] | 4.794 |

### N#CCC=Cc1cccc([N+](=O)[O-])c1

| bond | radicals formed | enthalpy of homolysis (eV) |
| --- | --- | --- |
| C-N | N#CCC=Cc1c[c]ccc1 + O=[N+][O-] | 3.183 |
| C-H | N#C[CH]C=Cc1cccc([N+](=O)[O-])c1 + hydrogen atom, [H] | 3.406 |
| C-C | [CH2]C#N + [CH]=Cc1cccc([N+](=O)[O-])c1 | 4.073 |
| C-C | [C]#N + [CH2]C=Cc1cccc([N+](=O)[O-])c1 | 4.388 |
| C-H | N#CCC=[C]c1cccc([N+](=O)[O-])c1 + hydrogen atom, [H] | 4.592 |
| C-H | N#CC[C]=Cc1cccc([N+](=O)[O-])c1 + hydrogen atom, [H] | 4.787 |
| C-H | N#CCC=Cc1c[c]cc([N+](=O)[O-])c1 + hydrogen atom, [H] | 4.929 |
| C-H | N#CCC=Cc1[c]ccc([N+](=O)[O-])c1 + hydrogen atom, [H] | 4.938 |
| C-H | N#CCC=Cc1[c]c([N+](=O)[O-])ccc1 + hydrogen atom, [H] | 4.971 |
| C-H | N#CCC=Cc1cc[c]c([N+](=O)[O-])c1 + hydrogen atom, [H] | 5.030 |
| C-C | [CH]=CCC#N + O=[N+]([O-])c1c[c]ccc1 | 5.129 |

### C=CC(C=O)CC(C=C)N(C)C

| bond | radicals formed | enthalpy of homolysis (eV) |
| --- | --- | --- |
| C-N | C=C[CH]CC(C=C)C=O + C[N]C | 2.863 |
| C-C | [CH2]C(C=C)C=O + C=C[CH]N(C)C | 3.016 |
| C-C | C=C[CH]CC(C=C)N(C)C + formyl radical, [CH]=O | 3.025 |
| C-C | C=C[CH]C=O + [CH2]C(C=C)N(C)C | 3.034 |
| C-N | C=CC(C=O)CC(C=C)[N]C + methyl radical, [CH3] | 3.397 |
| C-H | C=C[C](CC(C=C)C=O)N(C)C + hydrogen atom, [H] | 3.481 |
| C-H | C=C[C](C=O)CC(C=C)N(C)C + hydrogen atom, [H] | 3.484 |
| C-H | C=CC([C]=O)CC(C=C)N(C)C + hydrogen atom, [H] | 3.903 |
| C-C | vinyl radical, [CH]=C + C=CC(C[CH]C=O)N(C)C | 3.965 |
| C-H | [CH2]N(C)C(C=C)CC(C=C)C=O + hydrogen atom, [H] | 4.022 |
| C-C | C=CC(C=O)C[CH]N(C)C + vinyl radical, [CH]=C | 4.032 |
| C-H | C=CC([CH]C(C=C)N(C)C)C=O + hydrogen atom, [H] | 4.336 |
| C-H | C=[C]C(CC(C=C)C=O)N(C)C + hydrogen atom, [H] | 4.679 |
| C-H | C=[C]C(C=O)CC(C=C)N(C)C + hydrogen atom, [H] | 4.718 |
| C-H | [CH]=CC(CC(C=C)C=O)N(C)C + hydrogen atom, [H] | 4.797 |
| C-H | [CH]=CC(C=O)CC(C=C)N(C)C + hydrogen atom, [H] | 4.836 |

### O=[N+]([O-])c1ccc(CN=CC(F)F)cc1

| bond | radicals formed | enthalpy of homolysis (eV) |
| --- | --- | --- |
| C-N | [CH2]c1ccc([N+](=O)[O-])cc1 + [N]=CC(F)F | 2.764 |
| C-H | O=[N+]([O-])c1ccc([CH]N=CC(F)F)cc1 + hydrogen atom, [H] | 3.342 |
| C-C | O=[N+]([O-])c1cc[c]cc1 + [CH2]N=CC(F)F | 3.922 |
| C-C | [CH]=NCc1ccc([N+](=O)[O-])cc1 + F[CH]F | 3.979 |
| C-H | O=[N+]([O-])c1ccc(CN=C[C](F)F)cc1 + hydrogen atom, [H] | 4.027 |
| C-H | O=[N+]([O-])c1ccc(CN=[C]C(F)F)cc1 + hydrogen atom, [H] | 4.345 |
| C-F | O=[N+]([O-])c1ccc(CN=C[CH]F)cc1 + fluorine atom, [F] | 4.629 |
| C-H | O=[N+]([O-])c1c[c]c(CN=CC(F)F)cc1 + hydrogen atom, [H] | 4.930 |
| C-H | O=[N+]([O-])c1[c]cc(CN=CC(F)F)cc1 + hydrogen atom, [H] | 5.010 |

### C#Cc1nc(CO)c[nH]1

| bond | radicals formed | enthalpy of homolysis (eV) |
| --- | --- | --- |
| C-H | C#Cc1nc([CH]O)c[nH]1 + hydrogen atom, [H] | 3.612 |
| C-O | C#Cc1nc([CH2])c[nH]1 + hydroxyl radical, [OH] | 3.626 |
| N-H | C#CC1=NC(CO)=C[N]1 + hydrogen atom, [H] | 3.961 |
| O-H | C#Cc1nc(C[O])c[nH]1 + hydrogen atom, [H] | 4.576 |
| C-C | C#Cc1n[c]c[nH]1 + [CH2]O | 4.606 |
| C-H | C#Cc1nc(CO)[c][nH]1 + hydrogen atom, [H] | 5.234 |
| C-H | [C]#Cc1nc(CO)c[nH]1 + hydrogen atom, [H] | 5.513 |
| C-C | [C]#C + OCc1c[nH][c]n1 | 6.206 |

### CNC(=Nc1cnc2ncoc2n1)c1ccccc1

| bond | radicals formed | enthalpy of homolysis (eV) |
| --- | --- | --- |
| C-N | methyl radical, [CH3] + [NH]C(=Nc1cnc2ncoc2n1)c1ccccc1 | 3.438 |
| C-H | [CH2]NC(=Nc1cnc2ncoc2n1)c1ccccc1 + hydrogen atom, [H] | 3.960 |
| N-H | C[N]C(=Nc1cnc2ncoc2n1)c1ccccc1 + hydrogen atom, [H] | 4.174 |
| C-N | C[NH] + [C](=Nc1cnc2ncoc2n1)c1ccccc1 | 4.258 |
| C-N | CNC(=[N])c1ccccc1 + [c]1cnc2ncoc2n1 | 4.315 |
| C-C | CN[C]=Nc1cnc2ncoc2n1 + phenyl radical, [c]1ccccc1 | 4.629 |
| C-H | CNC(=Nc1[c]nc2ncoc2n1)c1ccccc1 + hydrogen atom, [H] | 4.767 |
| C-H | CNC(=Nc1cnc2ncoc2n1)c1c[c]ccc1 + hydrogen atom, [H] | 4.894 |
| C-H | CNC(=Nc1cnc2ncoc2n1)c1cc[c]cc1 + hydrogen atom, [H] | 4.899 |
| C-H | CNC(=Nc1cnc2ncoc2n1)c1[c]cccc1 + hydrogen atom, [H] | 4.939 |
| C-H | CNC(=Nc1cnc2n[c]oc2n1)c1ccccc1 + hydrogen atom, [H] | 5.104 |

### O=C1CCC(C2CC2)CC1Cl

| bond | radicals formed | enthalpy of homolysis (eV) |
| --- | --- | --- |
| C-Cl | O=C1[CH]CC(C2CC2)CC1 + chlorine atom, [Cl] | 3.260 |
| C-H | O=C1CCC(C2CC2)C[C]1Cl + hydrogen atom, [H] | 3.816 |
| C-H | O=C1[CH]CC(C2CC2)CC1Cl + hydrogen atom, [H] | 3.986 |
| C-H | O=C1CC[C](C2CC2)CC1Cl + hydrogen atom, [H] | 4.199 |
| C-H | O=C1CCC(C2CC2)[CH]C1Cl + hydrogen atom, [H] | 4.244 |
| C-H | O=C1C[CH]C(C2CC2)CC1Cl + hydrogen atom, [H] | 4.298 |
| C-C | O=C1CC[CH]CC1Cl + [CH]1CC1 | 4.301 |
| C-H | O=C1CCC([C]2CC2)CC1Cl + hydrogen atom, [H] | 4.628 |
| C-H | O=C1CCC(C2[CH]C2)CC1Cl + hydrogen atom, [H] | 4.728 |

### CC(C)CS(C)(=O)=O

| bond | radicals formed | enthalpy of homolysis (eV) |
| --- | --- | --- |
| C-S | CC(C)C[S](=O)=O + methyl radical, [CH3] | 3.066 |
| C-S | [CH2]C(C)C + C[S](=O)=O | 3.118 |
| C-C | methyl radical, [CH3] + C[CH]CS(C)(=O)=O | 3.736 |
| C-C | isopropyl radical, C[CH]C + [CH2]S(C)(=O)=O | 3.934 |
| C-H | C[C](C)CS(C)(=O)=O + hydrogen atom, [H] | 4.099 |
| C-H | CC(C)[CH]S(C)(=O)=O + hydrogen atom, [H] | 4.345 |
| C-H | [CH2]C(C)CS(C)(=O)=O + hydrogen atom, [H] | 4.426 |
| C-H | [CH2]S(=O)(=O)CC(C)C + hydrogen atom, [H] | 4.535 |